# Deprotonation enthalpies of CC(=O)CCCCl (calculated, gas phase, 298.15 K, ±0.4 kcal/mol)

| ion formed | atom | deprotonation enthalpy (kcal/mol) |
| --- | --- | --- |
| CC(=O)[CH-]CCCl | C | 358.4 |
| [CH2-]C(=O)CCCCl | C | 362.0 |